## Calculated weakest bonds of unstable molecules (gas phase, 298.15 K, from a machine-learned potential, ±0.5 kcal/mol)

molecule      weakest bond  bond dissociation enthalpy (kcal/mol)
C=C(C)C=CCOO  O-O           44.8